# Effects of one substituent (computed, gas phase, 298.15 K, machine-learned potential, ±0.5 kcal/mol)

## Addition of methanol to the carbonyl group with CO

substituent: molecule, product, reaction enthalpy (kcal/mol)
vinyl: C=CC(=O)CSC, C=CC(O)(CSC)OC, -9.5
dimethylphosphino: CSCC(=O)P(C)C, COC(O)(CSC)P(C)C, -8.3
propargyl: C#CCC(=O)CSC, C#CCC(O)(CSC)OC, -12.0
cyclopropyl: CSCC(=O)C1CC1, COC(O)(CSC)C1CC1, -5.6
cyanomethyl: CSCC(=O)CC#N, COC(O)(CC#N)CSC, -12.9
H: CSCC=O, COC(O)CSC, -13.5
2-thienyl: CSCC(=O)c1cccs1, COC(O)(CSC)c1cccs1, -8.5

## Bond dissociation enthalpy

substituent: molecule, product, bond dissociation enthalpy (kcal/mol)
ethynyl: C#CCNS(=O)(=O)CSC, C#CC[NH] + CSC[S](=O)=O, 76.0
cyclopropyl: CSCS(=O)(=O)NCC1CC1, CSC[S](=O)=O + [NH]CC1CC1, 75.8
trifluoromethyl: CSCS(=O)(=O)NCC(F)(F)F, CSC[S](=O)=O + [NH]CC(F)(F)F, 75.1
methylsulfonyl: CSCS(=O)(=O)NCS(C)(=O)=O, CSC[S](=O)=O + CS(=O)(=O)C[NH], 75.5
amino: CSCS(=O)(=O)NCN, CSC[S](=O)=O + [NH]CN, 74.8
carboxy: CSCS(=O)(=O)NCC(=O)O, CSC[S](=O)=O + [NH]CC(=O)O, 74.8
hydroxymethyl: CSCS(=O)(=O)NCCO, CSC[S](=O)=O + [NH]CCO, 74.7
isopropyl: CSCS(=O)(=O)NCC(C)C, CSC[S](=O)=O + CC(C)C[NH], 75.3

## Deprotonation enthalpy

substituent: molecule, product, deprotonation enthalpy (kcal/mol)
chloro: N#CCNS(=O)(=O)c1cccc(Cl)c1, N#C[CH-]NS(=O)(=O)c1cccc(Cl)c1, 349.4
acetamido: CC(=O)Nc1cccc(S(=O)(=O)NCC#N)c1, CC(=O)Nc1cccc(S(=O)(=O)N[CH-]C#N)c1, 344.1
ethyl: CCc1cccc(S(=O)(=O)NCC#N)c1, CCc1cccc(S(=O)(=O)N[CH-]C#N)c1, 351.6
methyl: Cc1cccc(S(=O)(=O)NCC#N)c1, Cc1cccc(S(=O)(=O)N[CH-]C#N)c1, 352.3
vinyl: C=Cc1cccc(S(=O)(=O)NCC#N)c1, C=Cc1cccc(S(=O)(=O)N[CH-]C#N)c1, 352.1
carbamoyl: N#CCNS(=O)(=O)c1cccc(C(N)=O)c1, N#C[CH-]NS(=O)(=O)c1cccc(C(N)=O)c1, 340.1
nitro: N#CCNS(=O)(=O)c1cccc([N+](=O)[O-])c1, N#C[CH-]NS(=O)(=O)c1cccc([N+](=O)[O-])c1, 345.3
methylsulfonyl: CS(=O)(=O)c1cccc(S(=O)(=O)NCC#N)c1, CS(=O)(=O)c1cccc(S(=O)(=O)N[CH-]C#N)c1, 342.4